Electron affinities of radicals, calculated (gas phase, 298.15 K, from a machine-learned potential, ±0.6 kcal/mol):

radical: anion; electron affinity (kcal/mol)
COC(=O)[CH]C(C)CC(C)C: COC(=O)[CH-]C(C)CC(C)C; 38.5
NC(=O)N1CCC(C2CC2)[CH]C1=O: NC(=O)N1CCC(C2CC2)[CH-]C1=O; 49.6
[NH]C(=O)N1CCC(C2CC2)CC1=O: [NH-]C(=O)N1CCC(C2CC2)CC1=O; 64.7